Electron affinities of radicals (calculated, gas phase, 298.15 K, machine-learned potential, ±0.6 kcal/mol):

{"radical": "C#C[C](O)C(=O)CCc1ccccc1", "anion": "C#C[C-](O)C(=O)CCc1ccccc1", "electron_affinity_kcal_per_mol": 44.2}
{"radical": "C#CC(O)C(=O)[CH]Cc1ccccc1", "anion": "C#CC(O)C(=O)[CH-]Cc1ccccc1", "electron_affinity_kcal_per_mol": 56.1}
{"radical": "C#CC([O])C(=O)CCc1ccccc1", "anion": "C#CC([O-])C(=O)CCc1ccccc1", "electron_affinity_kcal_per_mol": 65.1}
{"radical": "[C]#CC(O)C(=O)CCc1ccccc1", "anion": "[C-]#CC(O)C(=O)CCc1ccccc1", "electron_affinity_kcal_per_mol": 82.7}